## Conformers (calculated, isolated molecules, atoms numbered as in the SMILES, hydrogens last, from a machine-learned potential, ±0.004 eV)

### O=C(Nc1cc2c(S)nnnc2cc1F)N[C@@H]1C[C@@H]2CCC[C@H]21

conformer: shape, relative energy (eV)
1: O1-C2-N3-C4 1°; C2-N3-C4-C5 -5°; C6-C7-S8-H26 -180°; O1-C2-N16-C17 168°; C2-N16-C17-C18 176°, 0.000
2: O1-C2-N3-C4 2°; C2-N3-C4-C5 4°; C6-C7-S8-H26 180°; O1-C2-N16-C17 -7°; C2-N16-C17-C18 -83°, 0.035
3: O1-C2-N3-C4 -2°; C2-N3-C4-C5 -6°; C6-C7-S8-H26 -180°; O1-C2-N16-C17 8°; C2-N16-C17-C18 -173°, 0.039
4: O1-C2-N3-C4 1°; C2-N3-C4-C5 -6°; C6-C7-S8-H26 -180°; O1-C2-N16-C17 2°; C2-N16-C17-C18 -138°, 0.041
5: O1-C2-N3-C4 -1°; C2-N3-C4-C5 2°; C6-C7-S8-H26 180°; O1-C2-N16-C17 175°; C2-N16-C17-C18 -69°, 0.044

### O=C(Nc1cc2c(S)nnnc2cc1F)N[C@@H]1C[C@H]2CCC[C@@H]21

1: O1-C2-N3-C4 5°; C2-N3-C4-C5 -7°; C6-C7-S8-H26 179°; O1-C2-N16-C17 166°; C2-N16-C17-C18 172°, 0.000
2: O1-C2-N3-C4 -1°; C2-N3-C4-C5 3°; C6-C7-S8-H26 -180°; O1-C2-N16-C17 -166°; C2-N16-C17-C18 -83°, 0.060
3: O1-C2-N3-C4 0°; C2-N3-C4-C5 6°; C6-C7-S8-H26 180°; O1-C2-N16-C17 -7°; C2-N16-C17-C18 173°, 0.062
4: O1-C2-N3-C4 2°; C2-N3-C4-C5 -5°; C6-C7-S8-H26 180°; O1-C2-N16-C17 8°; C2-N16-C17-C18 -77°, 0.070
5: O1-C2-N3-C4 -144°; C2-N3-C4-C5 6°; C6-C7-S8-H26 180°; O1-C2-N16-C17 2°; C2-N16-C17-C18 -178°, 0.145

### O=C(Nc1cc2c(S)nnnc2cc1F)N[C@@H]1C[C@H]2CCC[C@H]21

1: O1-C2-N3-C4 -1°; C2-N3-C4-C5 -5°; C6-C7-S8-H26 -180°; O1-C2-N16-C17 167°; C2-N16-C17-C18 63°, 0.000
2: O1-C2-N3-C4 165°; C2-N3-C4-C5 -16°; C6-C7-S8-H26 179°; O1-C2-N16-C17 8°; C2-N16-C17-C18 175°, 0.005
3: O1-C2-N3-C4 -1°; C2-N3-C4-C5 3°; C6-C7-S8-H26 -180°; O1-C2-N16-C17 -5°; C2-N16-C17-C18 -106°, 0.005
4: O1-C2-N3-C4 2°; C2-N3-C4-C5 -6°; C6-C7-S8-H26 179°; O1-C2-N16-C17 7°; C2-N16-C17-C18 173°, 0.048
5: O1-C2-N3-C4 158°; C2-N3-C4-C5 -11°; C6-C7-S8-H26 180°; O1-C2-N16-C17 3°; C2-N16-C17-C18 51°, 0.052

### O=C(Nc1cc2c(nn1)CCCCCO2)c1ccncn1

1: O1-C2-N3-C4 0°; C2-N3-C4-C5 -3°; O1-C2-C16-C17 1°, 0.000
2: O1-C2-N3-C4 0°; C2-N3-C4-C5 3°; O1-C2-C16-C17 0°, 0.000
3: O1-C2-N3-C4 -1°; C2-N3-C4-C5 0°; O1-C2-C16-C17 1°, 0.035
4: O1-C2-N3-C4 1°; C2-N3-C4-C5 2°; O1-C2-C16-C17 0°, 0.060

### O=C(Nc1cc2ccccc2cn1)[C@@]12CCC[C@@H]1CCCN2

1: O1-C2-N3-C4 -1°; C2-N3-C4-C5 4°; O1-C2-C14-C15 -80°; C2 on C14 axial; C15 on C14 equatorial; C17 on C18 axial; hydrogen bond N3-H···N22 2.11 Å, 0.000
2: O1-C2-N3-C4 -4°; C2-N3-C4-C5 5°; O1-C2-C14-C15 97°, 0.263
3: O1-C2-N3-C4 -1°; C2-N3-C4-C5 3°; O1-C2-C14-C15 -76°, 0.278
4: O1-C2-N3-C4 -2°; C2-N3-C4-C5 6°; O1-C2-C14-C15 107°, 0.290
5: O1-C2-N3-C4 6°; C2-N3-C4-C5 -6°; O1-C2-C14-C15 150°; hydrogen bond N22-H···O1 2.12 Å, 0.291

### O=C(Nc1cc2ccccc2cn1)[C@@H]1CC[C@@H]2CCCC[C@@H]2C1

1: O1-C2-N3-C4 -1°; C2-N3-C4-C5 3°; O1-C2-C14-C15 75°; C2 on C14 equatorial; C18 on C17 axial; C21 on C22 equatorial; C16 on C17 equatorial; C23 on C22 axial, 0.000
2: O1-C2-N3-C4 3°; C2-N3-C4-C5 -5°; O1-C2-C14-C15 36°; C2 on C14 equatorial; C18 on C17 axial; C21 on C22 equatorial; C16 on C17 equatorial; C23 on C22 axial, 0.005
3: O1-C2-N3-C4 -176°; C2-N3-C4-C5 176°; O1-C2-C14-C15 22°; C2 on C14 equatorial; C18 on C17 axial; C21 on C22 equatorial; C16 on C17 equatorial; C23 on C22 axial, 0.231
4: O1-C2-N3-C4 -180°; C2-N3-C4-C5 -166°; O1-C2-C14-C15 18°; C2 on C14 equatorial; C18 on C17 axial; C21 on C22 equatorial; C16 on C17 equatorial; C23 on C22 axial, 0.232
5: O1-C2-N3-C4 3°; C2-N3-C4-C5 -5°; O1-C2-C14-C15 44°, 0.257